## Computed conformers (isolated molecules, atoms numbered as in the SMILES, hydrogens last, from a machine-learned potential, ±0.004 eV)

### O=C(/C=C/[C@H](O)C(=O)O)c1ccncc1

conformer: shape, ΔE (eV)
- 1: O1-C2-C3-C4 -10°; C3-C4-C5-O6 2°; C4-C5-O6-H19 -119°; C4-C5-C7-O8 120°; C5-C7-O9-H20 179°; hydrogen bond O6-H···O8 2.06 Å, 0.000
- 2: O1-C2-C3-C4 155°; C3-C4-C5-O6 2°; C4-C5-O6-H19 -121°; C4-C5-C7-O8 122°; C5-C7-O9-H20 -179°; hydrogen bond O6-H···O8 2.06 Å, 0.055
- 3: O1-C2-C3-C4 13°; C3-C4-C5-O6 -124°; C4-C5-O6-H19 -116°; C4-C5-C7-O8 115°; C5-C7-O9-H20 179°; hydrogen bond O6-H···O8 2.06 Å, 0.087
- 4: O1-C2-C3-C4 -152°; C3-C4-C5-O6 -122°; C4-C5-O6-H19 -123°; C4-C5-C7-O8 121°; C5-C7-O9-H20 -179°; hydrogen bond O6-H···O8 2.05 Å, 0.109
- 5: O1-C2-C3-C4 11°; C3-C4-C5-O6 -3°; C4-C5-O6-H19 -161°; C4-C5-C7-O8 -38°; C5-C7-O9-H20 177°, 0.142

### C#C/C=C/S[C@H](O)C=C

- 1: C3-C4-S5-C6 -171°; C4-S5-C6-O7 62°; S5-C6-O7-H14 48°; S5-C6-C8-C9 120°, 0.000
- 2: C3-C4-S5-C6 -161°; C4-S5-C6-O7 -62°; S5-C6-O7-H14 -56°; S5-C6-C8-C9 127°, 0.011
- 3: C3-C4-S5-C6 155°; C4-S5-C6-O7 59°; S5-C6-O7-H14 51°; S5-C6-C8-C9 -112°, 0.055
- 4: C3-C4-S5-C6 -160°; C4-S5-C6-O7 -57°; S5-C6-O7-H14 -57°; S5-C6-C8-C9 -116°, 0.056
- 5: C3-C4-S5-C6 164°; C4-S5-C6-O7 61°; S5-C6-O7-H14 53°; S5-C6-C8-C9 -17°, 0.057

### C#C/C=C\S[C@H](O)C=C

- 1: C3-C4-S5-C6 -179°; C4-S5-C6-O7 63°; S5-C6-O7-H14 48°; S5-C6-C8-C9 121°, 0.000
- 2: C3-C4-S5-C6 -179°; C4-S5-C6-O7 -62°; S5-C6-O7-H14 -54°; S5-C6-C8-C9 126°, 0.018
- 3: C3-C4-S5-C6 -177°; C4-S5-C6-O7 59°; S5-C6-O7-H14 50°; S5-C6-C8-C9 -17°, 0.061
- 4: C3-C4-S5-C6 -177°; C4-S5-C6-O7 -56°; S5-C6-O7-H14 -55°; S5-C6-C8-C9 -117°, 0.064
- 5: C3-C4-S5-C6 170°; C4-S5-C6-O7 57°; S5-C6-O7-H14 51°; S5-C6-C8-C9 -109°, 0.073

### CC(=O)[C@H]1CC[C@H]1[C@H]1CO1

- 1: C1-C2-C4-C5 175°; C6-C7-C8-C9 -155°, 0.000
- 2: C1-C2-C4-C5 15°; C6-C7-C8-C9 -37°, 0.006
- 3: C1-C2-C4-C5 175°; C6-C7-C8-C9 74°, 0.006
- 4: C1-C2-C4-C5 178°; C6-C7-C8-C9 -46°, 0.051
- 5: C1-C2-C4-C5 21°; C6-C7-C8-C9 -155°, 0.121

### CC(=O)[C@H]1CC[C@@H]1[C@@H]1CO1

- 1: C1-C2-C4-C5 76°; C6-C7-C8-C9 28°, 0.000
- 2: C1-C2-C4-C5 178°; C6-C7-C8-C9 26°, 0.028
- 3: C1-C2-C4-C5 139°; C6-C7-C8-C9 26°, 0.033
- 4: C1-C2-C4-C5 160°; C6-C7-C8-C9 -78°, 0.052
- 5: C1-C2-C4-C5 83°; C6-C7-C8-C9 39°, 0.060

### C#C[C@](O)(CC(=C)C)OC

- 1: C2-C3-O4-H12 -163°; C2-C3-C5-C6 174°; C3-C5-C6-C7 -92°; C2-C3-O9-C10 -59°, 0.000
- 2: C2-C3-O4-H12 -165°; C2-C3-C5-C6 166°; C3-C5-C6-C7 33°; C2-C3-O9-C10 -59°, 0.107
- 3: C2-C3-O4-H12 -175°; C2-C3-C5-C6 -53°; C3-C5-C6-C7 116°; C2-C3-O9-C10 -55°, 0.110
- 4: C2-C3-O4-H12 -176°; C2-C3-C5-C6 51°; C3-C5-C6-C7 -116°; C2-C3-O9-C10 -56°, 0.118
- 5: C2-C3-O4-H12 52°; C2-C3-C5-C6 -65°; C3-C5-C6-C7 -4°; C2-C3-O9-C10 173°, 0.146